**Computed enthalpies of isomers (gas phase, 298.15 K)**

C11H8O2S (±0.03 eV):

isomer	enthalpy above the lowest of these (eV)
O=C(O)c1ccc2cccc(S)c2c1	0.000
O=C(O)c1cccc2ccc(S)cc12	0.071
O=C(O)c1cccc(-c2cccs2)c1	0.334
O=C(O)c1ccc(-c2ccccc2)s1	0.336

C14H20N4O3S (±0.014 eV):

isomer	enthalpy above the lowest of these (eV)
COC(=O)[C@]1(NC(=O)Nc2cc[nH]n2)CC[C@H]2CCS[C@@H]2C1	0.000
COC(=O)[C@]1(NC(=O)Nc2cc[nH]n2)CC[C@H]2CCS[C@H]2C1	0.022
COC(=O)[C@]1(NC(=O)Nc2cc[nH]n2)CC[C@@H]2CCS[C@H]2C1	0.069
COC(=O)[C@]1(NC(=O)Nc2cc[nH]n2)CC[C@@H]2CCS[C@@H]2C1	0.160

C11H17NO (±0.01 eV):

isomer	enthalpy above the lowest of these (eV)
C(#C[C@H]1CCCCN1)[C@H]1CCOC1	0.000
C(#C[C@H]1CCCCN1)[C@@H]1CCOC1	0.001

C12H14O3 (±0.011 eV):

isomer	enthalpy above the lowest of these (eV)
O=C(O)CC/C(O)=C/Cc1ccccc1	0.000
O=C(O)CC/C(O)=C\Cc1ccccc1	0.051

C10H7ClO2 (±0.02 eV):

isomer	enthalpy above the lowest of these (eV)
CC(=O)c1cc2ccc(Cl)cc2o1	0.000
CC(=O)c1ccc2cc(Cl)oc2c1	0.113
Oc1ccc(-c2ccc(Cl)cc2)o1	0.335
Clc1ccc(Oc2ccccc2)o1	1.106

C8H13O4P (±0.01 eV):

isomer	enthalpy above the lowest of these (eV)
COC(=O)C(=O)/C=C/[C@H](O)P(C)C	0.000
COC(=O)C(=O)/C=C\[C@H](O)P(C)C	0.023